One bond to hydrogen stretched or pressed: computed positions (Å) and forces (eV/Å, ±0.009); atoms in the order of the SMILES, hydrogens last

molecule,bond,relaxed length (Å),length (Å),"force on H, away from its neighbour (eV/Å)",energy above the relaxed shape (eV)
C=C(C)C[C@](O)(OC)N(C)C,C4–H17,1.089,1.307,-3.950,0.528

**C=C(C)C[C@](O)(OC)N(C)C**

atom x y z Fx Fy Fz
C1 -0.419 1.435 -2.669 0.040 0.060 0.026
C2 -1.046 0.732 -1.719 -0.217 -0.079 0.164
C3 -2.166 -0.212 -2.037 -0.024 0.004 -0.046
C4 -0.634 0.854 -0.276 -2.663 -0.318 1.909
C5 0.417 -0.191 0.146 -0.194 -0.099 0.183
O6 1.518 -0.162 -0.713 -0.060 0.066 -0.013
O7 -0.245 -1.430 0.087 0.017 -0.005 -0.014
C8 0.566 -2.551 0.415 0.019 -0.006 -0.021
N9 0.955 0.003 1.477 0.002 -0.001 -0.002
C10 1.825 1.156 1.628 0.005 -0.003 0.008
C11 -0.056 -0.022 2.517 -0.005 0.005 0.039
H12 -0.692 1.338 -3.711 0.003 -0.016 0.008
H13 0.365 2.140 -2.422 -0.009 -0.002 -0.005
H14 -2.354 -0.256 -3.109 0.010 -0.004 0.007
H15 -1.938 -1.210 -1.667 0.002 -0.003 0.008
H16 -3.081 0.115 -1.540 0.031 0.001 0.001
H17 -1.675 0.717 0.502 3.136 0.434 -2.362
H18 -0.198 1.838 -0.101 -0.133 -0.009 0.106
H19 1.169 -0.029 -1.603 0.010 -0.014 -0.003
H20 -0.011 -3.428 0.132 0.006 0.009 0.003
H21 0.787 -2.582 1.481 -0.002 0.002 0.001
H22 1.501 -2.528 -0.142 -0.002 -0.010 0.011
H23 2.288 1.106 2.613 -0.004 0.002 -0.005
H24 1.286 2.112 1.562 -0.003 0.003 0.002
H25 2.605 1.137 0.875 0.004 0.001 -0.007
H26 -0.656 0.898 2.555 0.015 -0.020 0.001
H27 0.439 -0.135 3.480 0.010 -0.007 0.002
H28 -0.725 -0.866 2.368 0.005 0.011 -0.004